Calculated bond lengths and angles (isolated molecules, atoms numbered as in the SMILES, hydrogens last)

**CO/C(=C\[C@](NCN)(B(O)O)[C@H](C)Cl)c1cscn1**

| bond | length (Å) |
| --- | --- |
| C1-O2 | 1.426 |
| O2-C3 | 1.366 |
| C3=C4 | 1.342 |
| C4-C5 | 1.519 |
| C5-N6 | 1.469 |
| N6-C7 | 1.446 |
| C7-N8 | 1.472 |
| C5-B9 | 1.621 |
| B9-O10 | 1.372 |
| B9-O11 | 1.342 |
| C5-C12 | 1.546 |
| C12-C13 | 1.514 |
| C12-Cl14 | 1.823 |
| C3-C15 | 1.477 |
| C15:C16 | 1.368 |
| C16:S17 | 1.708 |
| S17:C18 | 1.719 |
| C18:N19 | 1.300 |
| N19:C15 | 1.379 |

| angle | value (degrees) |
| --- | --- |
| C1-O2-C3 | 115.1 |
| O2-C3-C4 | 122.3 |
| O2-C3-C15 | 116.9 |
| C4-C3-C15 | 120.7 |
| C3-C4-C5 | 129.0 |
| C4-C5-N6 | 115.4 |
| C4-C5-B9 | 107.2 |
| C4-C5-C12 | 110.0 |
| N6-C5-B9 | 110.4 |
| N6-C5-C12 | 105.7 |
| B9-C5-C12 | 108.0 |
| C5-N6-C7 | 117.4 |
| N6-C7-N8 | 108.8 |
| C5-B9-O10 | 116.7 |

**CO/C(=C\[C@H]1CCOc2cnnnc21)n1ccnn1**

| bond | length (Å) |
| --- | --- |
| C1-O2 | 1.442 |
| O2-C3 | 1.351 |
| C3=C4 | 1.331 |
| C4-C5 | 1.500 |
| C5-C6 | 1.533 |
| C6-C7 | 1.514 |
| C7-O8 | 1.437 |
| O8-C9 | 1.343 |
| C9:C10 | 1.388 |
| C10:N11 | 1.328 |
| N11:N12 | 1.328 |
| N12:N13 | 1.315 |
| N13:C14 | 1.338 |
| C3-N15 | 1.419 |
| N15:C16 | 1.355 |
| C16:C17 | 1.368 |
| C17:N18 | 1.362 |
| N18:N19 | 1.299 |
| C14-C5 | 1.507 |
| N19:N15 | 1.350 |
| C14:C9 | 1.387 |

| angle | value (degrees) |
| --- | --- |
| C1-O2-C3 | 113.4 |
| O2-C3-C4 | 124.9 |
| O2-C3-N15 | 113.2 |
| C4-C3-N15 | 121.9 |
| C3-C4-C5 | 122.6 |
| C4-C5-C6 | 112.1 |
| C4-C5-C14 | 110.9 |
| C6-C5-C14 | 107.8 |
| C5-C6-C7 | 110.5 |
| C6-C7-O8 | 111.6 |
| C7-O8-C9 | 115.1 |
| O8-C9-C10 | 119.5 |
| O8-C9-C14 | 124.9 |
| C10-C9-C14 | 115.6 |